**Computed conformers (gas phase, atoms numbered as in the SMILES, hydrogens last, from a machine-learned potential, ±0.004 eV)**

C#Cc1cc(C(=O)OC)on1

conformer	shape	relative energy (eV)
1	C4-C5-C6-O7 0°; C5-C6-O8-C9 180°	0.000
2	C4-C5-C6-O7 -180°; C5-C6-O8-C9 180°	0.019

COCC(O)(O)CP(C)C

conformer	shape	relative energy (eV)
1	C1-O2-C3-C4 93°; O2-C3-C4-O5 48°; C3-C4-O5-H16 -43°; C3-C4-O6-H17 -177°; C3-C4-C7-P8 178°; hydrogen bond O5-H···O2 2.18 Å	0.000
2	C1-O2-C3-C4 177°; O2-C3-C4-O5 60°; C3-C4-O5-H16 -44°; C3-C4-O6-H17 45°; C3-C4-C7-P8 64°; hydrogen bond O5-H···O2 2.23 Å; hydrogen bond O6-H···O2 2.24 Å	0.044
3	C1-O2-C3-C4 -88°; O2-C3-C4-O5 -172°; C3-C4-O5-H16 -70°; C3-C4-O6-H17 -169°; C3-C4-C7-P8 177°	0.062
4	C1-O2-C3-C4 -178°; O2-C3-C4-O5 -173°; C3-C4-O5-H16 -74°; C3-C4-O6-H17 -167°; C3-C4-C7-P8 177°	0.074
5	C1-O2-C3-C4 179°; O2-C3-C4-O5 62°; C3-C4-O5-H16 -47°; C3-C4-O6-H17 45°; C3-C4-C7-P8 -176°; hydrogen bond O5-H···O2 2.26 Å; hydrogen bond O6-H···O2 2.23 Å	0.117